# Heats of reaction (calculated, gas phase, 298.15 K, machine-learned potential, ±0.6 kcal/mol)

| reaction | type | heat of reaction (kcal/mol) |
| --- | --- | --- |
| C=COC(C=C)N(C)C + ClCl = C=COC(Cl)(C=C)N(C)C + Cl | chlorination of a saturated carbon | -32.4 |
| C=COC(C=C)N(C)C + [H][H] = C=COC(CC)N(C)C | hydrogenation of the C=C bond | -30.8 |